**Computed conformers of N[C@H]1CC[C@](N[C@@H](Cl)c2nnc(S)o2)([N+](=O)[O-])C1 (gas phase, atoms numbered as in the SMILES, hydrogens last, ±0.004 eV)**

conformer: shape, ΔE (eV)
1: H19-N1-C2-C3 69°; C4-C5-N6-C7 -57°; C5-N6-C7-Cl8 106°; N6-C7-C9-N10 -9°; N11-C12-S13-H28 1°; hydrogen bond N6-H···N10 2.25 Å, 0.000
2: H19-N1-C2-C3 -64°; C4-C5-N6-C7 -57°; C5-N6-C7-Cl8 108°; N6-C7-C9-N10 -10°; N11-C12-S13-H28 1°; hydrogen bond N6-H···N10 2.24 Å, 0.006
3: H19-N1-C2-C3 52°; C4-C5-N6-C7 -47°; C5-N6-C7-Cl8 81°; N6-C7-C9-N10 132°; N11-C12-S13-H28 0°; hydrogen bond N6-H···N1 2.13 Å, 0.030
4: H19-N1-C2-C3 177°; C4-C5-N6-C7 -57°; C5-N6-C7-Cl8 108°; N6-C7-C9-N10 -9°; N11-C12-S13-H28 -174°; hydrogen bond N6-H···N10 2.25 Å, 0.040
5: H19-N1-C2-C3 -175°; C4-C5-N6-C7 -46°; C5-N6-C7-Cl8 106°; N6-C7-C9-N10 -7°; N11-C12-S13-H28 2°, 0.047